## Enthalpies of homolysis (computed, isolated molecules, 298.15 K, from a machine-learned potential, ±2 kJ/mol)

### N#CCCC(N)C#N

{"bond": "C-C", "radicals_formed": "[C]#N + [CH2]CC(N)C#N", "enthalpy_of_homolysis_kj_per_mol": 504.1}
{"bond": "C-C", "radicals_formed": "N#CCC[CH]N + [C]#N", "enthalpy_of_homolysis_kj_per_mol": 466.6}
{"bond": "N-H", "radicals_formed": "N#CCCC([NH])C#N + hydrogen atom, [H]", "enthalpy_of_homolysis_kj_per_mol": 432.0}
{"bond": "C-H", "radicals_formed": "N#CC[CH]C(N)C#N + hydrogen atom, [H]", "enthalpy_of_homolysis_kj_per_mol": 430.2}
{"bond": "C-H", "radicals_formed": "N#C[CH]CC(N)C#N + hydrogen atom, [H]", "enthalpy_of_homolysis_kj_per_mol": 394.7}
{"bond": "C-C", "radicals_formed": "[CH2]C#N + [CH2]C(N)C#N", "enthalpy_of_homolysis_kj_per_mol": 354.1}
{"bond": "C-H", "radicals_formed": "N#CCC[C](N)C#N + hydrogen atom, [H]", "enthalpy_of_homolysis_kj_per_mol": 348.4}
{"bond": "C-N", "radicals_formed": "N#C[CH]CCC#N + amino radical, [NH2]", "enthalpy_of_homolysis_kj_per_mol": 331.0}
{"bond": "C-C", "radicals_formed": "[CH2]CC#N + N#C[CH]N", "enthalpy_of_homolysis_kj_per_mol": 314.6}

### N#Cc1ccc(C(N)CCC(=O)O)cc1

{"bond": "C-C", "radicals_formed": "[C]#N + NC(CCC(=O)O)c1cc[c]cc1", "enthalpy_of_homolysis_kj_per_mol": 557.9}
{"bond": "C-H", "radicals_formed": "N#Cc1[c]cc(C(N)CCC(=O)O)cc1 + hydrogen atom, [H]", "enthalpy_of_homolysis_kj_per_mol": 473.6}
{"bond": "C-H", "radicals_formed": "N#Cc1c[c]c(C(N)CCC(=O)O)cc1 + hydrogen atom, [H]", "enthalpy_of_homolysis_kj_per_mol": 468.8}
{"bond": "O-H", "radicals_formed": "N#Cc1ccc(C(N)CCC([O])=O)cc1 + hydrogen atom, [H]", "enthalpy_of_homolysis_kj_per_mol": 459.8}
{"bond": "C-O", "radicals_formed": "N#Cc1ccc(C(N)CC[C]=O)cc1 + hydroxyl radical, [OH]", "enthalpy_of_homolysis_kj_per_mol": 457.4}
{"bond": "N-H", "radicals_formed": "N#Cc1ccc(C([NH])CCC(=O)O)cc1 + hydrogen atom, [H]", "enthalpy_of_homolysis_kj_per_mol": 424.5}
{"bond": "C-H", "radicals_formed": "N#Cc1ccc(C(N)[CH]CC(=O)O)cc1 + hydrogen atom, [H]", "enthalpy_of_homolysis_kj_per_mol": 420.2}
{"bond": "C-C", "radicals_formed": "N#Cc1cc[c]cc1 + N[CH]CCC(=O)O", "enthalpy_of_homolysis_kj_per_mol": 400.5}
{"bond": "C-H", "radicals_formed": "N#Cc1ccc(C(N)C[CH]C(=O)O)cc1 + hydrogen atom, [H]", "enthalpy_of_homolysis_kj_per_mol": 390.2}
{"bond": "C-C", "radicals_formed": "[CH2]CC(N)c1ccc(C#N)cc1 + O=[C]O", "enthalpy_of_homolysis_kj_per_mol": 387.0}
{"bond": "C-C", "radicals_formed": "[CH2]C(N)c1ccc(C#N)cc1 + [CH2]C(=O)O", "enthalpy_of_homolysis_kj_per_mol": 363.1}
{"bond": "C-H", "radicals_formed": "N#Cc1ccc([C](N)CCC(=O)O)cc1 + hydrogen atom, [H]", "enthalpy_of_homolysis_kj_per_mol": 324.3}
{"bond": "C-N", "radicals_formed": "N#Cc1ccc([CH]CCC(=O)O)cc1 + amino radical, [NH2]", "enthalpy_of_homolysis_kj_per_mol": 309.5}
{"bond": "C-C", "radicals_formed": "N#Cc1ccc([CH]N)cc1 + [CH2]CC(=O)O", "enthalpy_of_homolysis_kj_per_mol": 290.1}

### N#Cc1ccc(C(N)Cc2ccc(N)cc2)cc1

{"bond": "C-C", "radicals_formed": "[C]#N + Nc1ccc(CC(N)c2cc[c]cc2)cc1", "enthalpy_of_homolysis_kj_per_mol": 563.0}
{"bond": "C-H", "radicals_formed": "N#Cc1[c]cc(C(N)Cc2ccc(N)cc2)cc1 + hydrogen atom, [H]", "enthalpy_of_homolysis_kj_per_mol": 478.1}
{"bond": "C-H", "radicals_formed": "N#Cc1ccc(C(N)Cc2c[c]c(N)cc2)cc1 + hydrogen atom, [H]", "enthalpy_of_homolysis_kj_per_mol": 473.5}
{"bond": "C-H", "radicals_formed": "N#Cc1c[c]c(C(N)Cc2ccc(N)cc2)cc1 + hydrogen atom, [H]", "enthalpy_of_homolysis_kj_per_mol": 473.2}
{"bond": "C-H", "radicals_formed": "N#Cc1ccc(C(N)Cc2[c]cc(N)cc2)cc1 + hydrogen atom, [H]", "enthalpy_of_homolysis_kj_per_mol": 469.5}
{"bond": "C-C", "radicals_formed": "[CH2]C(N)c1ccc(C#N)cc1 + Nc1cc[c]cc1", "enthalpy_of_homolysis_kj_per_mol": 443.1}
{"bond": "C-N", "radicals_formed": "N#Cc1ccc(C(N)Cc2cc[c]cc2)cc1 + amino radical, [NH2]", "enthalpy_of_homolysis_kj_per_mol": 436.6}
{"bond": "N-H", "radicals_formed": "N#Cc1ccc(C([NH])Cc2ccc(N)cc2)cc1 + hydrogen atom, [H]", "enthalpy_of_homolysis_kj_per_mol": 423.8}
{"bond": "C-C", "radicals_formed": "N#Cc1cc[c]cc1 + N[CH]Cc1ccc(N)cc1", "enthalpy_of_homolysis_kj_per_mol": 409.8}
{"bond": "N-H", "radicals_formed": "N#Cc1ccc(C(N)Cc2ccc([NH])cc2)cc1 + hydrogen atom, [H]", "enthalpy_of_homolysis_kj_per_mol": 379.8}
{"bond": "C-H", "radicals_formed": "N#Cc1ccc(C(N)[CH]c2ccc(N)cc2)cc1 + hydrogen atom, [H]", "enthalpy_of_homolysis_kj_per_mol": 375.4}
{"bond": "C-H", "radicals_formed": "N#Cc1ccc([C](N)Cc2ccc(N)cc2)cc1 + hydrogen atom, [H]", "enthalpy_of_homolysis_kj_per_mol": 333.2}
{"bond": "C-N", "radicals_formed": "N#Cc1ccc([CH]Cc2ccc(N)cc2)cc1 + amino radical, [NH2]", "enthalpy_of_homolysis_kj_per_mol": 317.0}
{"bond": "C-C", "radicals_formed": "N#Cc1ccc([CH]N)cc1 + [CH2]c1ccc(N)cc1", "enthalpy_of_homolysis_kj_per_mol": 243.0}

### N#Cc1ccc(C(N)Cc2ccccc2)cc1

{"bond": "C-C", "radicals_formed": "[C]#N + NC(Cc1ccccc1)c1cc[c]cc1", "enthalpy_of_homolysis_kj_per_mol": 562.3}
{"bond": "C-H", "radicals_formed": "N#Cc1[c]cc(C(N)Cc2ccccc2)cc1 + hydrogen atom, [H]", "enthalpy_of_homolysis_kj_per_mol": 477.4}
{"bond": "C-H", "radicals_formed": "N#Cc1c[c]c(C(N)Cc2ccccc2)cc1 + hydrogen atom, [H]", "enthalpy_of_homolysis_kj_per_mol": 473.2}
{"bond": "C-H", "radicals_formed": "N#Cc1ccc(C(N)Cc2cc[c]cc2)cc1 + hydrogen atom, [H]", "enthalpy_of_homolysis_kj_per_mol": 472.7}
{"bond": "C-H", "radicals_formed": "N#Cc1ccc(C(N)Cc2c[c]ccc2)cc1 + hydrogen atom, [H]", "enthalpy_of_homolysis_kj_per_mol": 471.2}
{"bond": "C-H", "radicals_formed": "N#Cc1ccc(C(N)Cc2[c]cccc2)cc1 + hydrogen atom, [H]", "enthalpy_of_homolysis_kj_per_mol": 470.2}
{"bond": "C-C", "radicals_formed": "[CH2]C(N)c1ccc(C#N)cc1 + phenyl radical, [c]1ccccc1", "enthalpy_of_homolysis_kj_per_mol": 438.7}
{"bond": "N-H", "radicals_formed": "N#Cc1ccc(C([NH])Cc2ccccc2)cc1 + hydrogen atom, [H]", "enthalpy_of_homolysis_kj_per_mol": 426.0}
{"bond": "C-C", "radicals_formed": "N#Cc1cc[c]cc1 + N[CH]Cc1ccccc1", "enthalpy_of_homolysis_kj_per_mol": 408.5}
{"bond": "C-H", "radicals_formed": "N#Cc1ccc(C(N)[CH]c2ccccc2)cc1 + hydrogen atom, [H]", "enthalpy_of_homolysis_kj_per_mol": 377.6}
{"bond": "C-H", "radicals_formed": "N#Cc1ccc([C](N)Cc2ccccc2)cc1 + hydrogen atom, [H]", "enthalpy_of_homolysis_kj_per_mol": 333.3}
{"bond": "C-N", "radicals_formed": "N#Cc1ccc([CH]Cc2ccccc2)cc1 + amino radical, [NH2]", "enthalpy_of_homolysis_kj_per_mol": 316.6}
{"bond": "C-C", "radicals_formed": "N#Cc1ccc([CH]N)cc1 + benzyl radical, [CH2]c1ccccc1", "enthalpy_of_homolysis_kj_per_mol": 245.7}

### N#Cc1ccc(CC(N)C(N)=O)cc1

{"bond": "C-C", "radicals_formed": "[C]#N + NC(=O)C(N)Cc1cc[c]cc1", "enthalpy_of_homolysis_kj_per_mol": 561.3}
{"bond": "N-H", "radicals_formed": "N#Cc1ccc(CC(N)C([NH])=O)cc1 + hydrogen atom, [H]", "enthalpy_of_homolysis_kj_per_mol": 478.3}
{"bond": "C-H", "radicals_formed": "N#Cc1[c]cc(CC(N)C(N)=O)cc1 + hydrogen atom, [H]", "enthalpy_of_homolysis_kj_per_mol": 478.2}
{"bond": "C-H", "radicals_formed": "N#Cc1c[c]c(CC(N)C(N)=O)cc1 + hydrogen atom, [H]", "enthalpy_of_homolysis_kj_per_mol": 471.0}
{"bond": "C-C", "radicals_formed": "N#Cc1cc[c]cc1 + [CH2]C(N)C(N)=O", "enthalpy_of_homolysis_kj_per_mol": 442.4}
{"bond": "N-H", "radicals_formed": "N#Cc1ccc(CC([NH])C(N)=O)cc1 + hydrogen atom, [H]", "enthalpy_of_homolysis_kj_per_mol": 424.3}
{"bond": "C-N", "radicals_formed": "N#Cc1ccc(CC(N)[C]=O)cc1 + amino radical, [NH2]", "enthalpy_of_homolysis_kj_per_mol": 422.9}
{"bond": "C-H", "radicals_formed": "N#Cc1ccc([CH]C(N)C(N)=O)cc1 + hydrogen atom, [H]", "enthalpy_of_homolysis_kj_per_mol": 378.3}
{"bond": "C-H", "radicals_formed": "N#Cc1ccc(C[C](N)C(N)=O)cc1 + hydrogen atom, [H]", "enthalpy_of_homolysis_kj_per_mol": 354.9}
{"bond": "C-N", "radicals_formed": "N#Cc1ccc(C[CH]C(N)=O)cc1 + amino radical, [NH2]", "enthalpy_of_homolysis_kj_per_mol": 349.9}
{"bond": "C-C", "radicals_formed": "N#Cc1ccc(C[CH]N)cc1 + N[C]=O", "enthalpy_of_homolysis_kj_per_mol": 346.3}
{"bond": "C-C", "radicals_formed": "[CH2]c1ccc(C#N)cc1 + N[CH]C(N)=O", "enthalpy_of_homolysis_kj_per_mol": 260.1}

### N#Cc1ccc(CC(N)C2CO2)cc1

{"bond": "C-C", "radicals_formed": "[C]#N + NC(Cc1cc[c]cc1)C1CO1", "enthalpy_of_homolysis_kj_per_mol": 560.9}
{"bond": "C-H", "radicals_formed": "N#Cc1[c]cc(CC(N)C2CO2)cc1 + hydrogen atom, [H]", "enthalpy_of_homolysis_kj_per_mol": 478.6}
{"bond": "C-H", "radicals_formed": "N#Cc1c[c]c(CC(N)C2CO2)cc1 + hydrogen atom, [H]", "enthalpy_of_homolysis_kj_per_mol": 473.6}
{"bond": "C-C", "radicals_formed": "N#Cc1cc[c]cc1 + [CH2]C(N)C1CO1", "enthalpy_of_homolysis_kj_per_mol": 440.0}
{"bond": "C-H", "radicals_formed": "N#Cc1ccc(CC(N)C2[CH]O2)cc1 + hydrogen atom, [H]", "enthalpy_of_homolysis_kj_per_mol": 437.2}
{"bond": "C-H", "radicals_formed": "N#Cc1ccc(CC(N)[C]2CO2)cc1 + hydrogen atom, [H]", "enthalpy_of_homolysis_kj_per_mol": 433.3}
{"bond": "N-H", "radicals_formed": "N#Cc1ccc(CC([NH])C2CO2)cc1 + hydrogen atom, [H]", "enthalpy_of_homolysis_kj_per_mol": 426.3}
{"bond": "C-C", "radicals_formed": "N#Cc1ccc(C[CH]N)cc1 + [CH]1CO1", "enthalpy_of_homolysis_kj_per_mol": 377.0}
{"bond": "C-H", "radicals_formed": "N#Cc1ccc([CH]C(N)C2CO2)cc1 + hydrogen atom, [H]", "enthalpy_of_homolysis_kj_per_mol": 372.9}
{"bond": "C-H", "radicals_formed": "N#Cc1ccc(C[C](N)C2CO2)cc1 + hydrogen atom, [H]", "enthalpy_of_homolysis_kj_per_mol": 372.4}
{"bond": "C-N", "radicals_formed": "N#Cc1ccc(C[CH]C2CO2)cc1 + amino radical, [NH2]", "enthalpy_of_homolysis_kj_per_mol": 360.2}
{"bond": "C-C", "radicals_formed": "[CH2]c1ccc(C#N)cc1 + N[CH]C1CO1", "enthalpy_of_homolysis_kj_per_mol": 285.1}

### NC(=O)C(N)CBr

{"bond": "N-H", "radicals_formed": "[NH]C(=O)C(N)CBr + hydrogen atom, [H]", "enthalpy_of_homolysis_kj_per_mol": 478.0}
{"bond": "N-H", "radicals_formed": "[NH]C(CBr)C(N)=O + hydrogen atom, [H]", "enthalpy_of_homolysis_kj_per_mol": 423.4}
{"bond": "C-N", "radicals_formed": "amino radical, [NH2] + NC([C]=O)CBr", "enthalpy_of_homolysis_kj_per_mol": 422.3}
{"bond": "C-H", "radicals_formed": "NC(=O)C(N)[CH]Br + hydrogen atom, [H]", "enthalpy_of_homolysis_kj_per_mol": 416.6}
{"bond": "C-N", "radicals_formed": "NC(=O)[CH]CBr + amino radical, [NH2]", "enthalpy_of_homolysis_kj_per_mol": 346.9}
{"bond": "C-H", "radicals_formed": "N[C](CBr)C(N)=O + hydrogen atom, [H]", "enthalpy_of_homolysis_kj_per_mol": 337.3}
{"bond": "C-C", "radicals_formed": "N[C]=O + N[CH]CBr", "enthalpy_of_homolysis_kj_per_mol": 319.4}
{"bond": "C-C", "radicals_formed": "N[CH]C(N)=O + [CH2]Br", "enthalpy_of_homolysis_kj_per_mol": 310.2}
{"bond": "C-Br", "radicals_formed": "[CH2]C(N)C(N)=O + bromine atom, [Br]", "enthalpy_of_homolysis_kj_per_mol": 302.5}

### NC(=O)CC(N)CC(=O)O

{"bond": "N-H", "radicals_formed": "[NH]C(=O)CC(N)CC(=O)O + hydrogen atom, [H]", "enthalpy_of_homolysis_kj_per_mol": 477.2}
{"bond": "O-H", "radicals_formed": "NC(=O)CC(N)CC([O])=O + hydrogen atom, [H]", "enthalpy_of_homolysis_kj_per_mol": 465.8}
{"bond": "C-O", "radicals_formed": "NC(=O)CC(N)C[C]=O + hydroxyl radical, [OH]", "enthalpy_of_homolysis_kj_per_mol": 462.5}
{"bond": "N-H", "radicals_formed": "[NH]C(CC(N)=O)CC(=O)O + hydrogen atom, [H]", "enthalpy_of_homolysis_kj_per_mol": 425.8}
{"bond": "C-N", "radicals_formed": "amino radical, [NH2] + NC(C[C]=O)CC(=O)O", "enthalpy_of_homolysis_kj_per_mol": 422.0}
{"bond": "C-H", "radicals_formed": "NC(=O)CC(N)[CH]C(=O)O + hydrogen atom, [H]", "enthalpy_of_homolysis_kj_per_mol": 404.9}
{"bond": "C-H", "radicals_formed": "NC(=O)[CH]C(N)CC(=O)O + hydrogen atom, [H]", "enthalpy_of_homolysis_kj_per_mol": 403.8}
{"bond": "C-C", "radicals_formed": "[CH2]C(N)CC(N)=O + O=[C]O", "enthalpy_of_homolysis_kj_per_mol": 398.5}
{"bond": "C-H", "radicals_formed": "N[C](CC(N)=O)CC(=O)O + hydrogen atom, [H]", "enthalpy_of_homolysis_kj_per_mol": 383.2}
{"bond": "C-C", "radicals_formed": "N[C]=O + [CH2]C(N)CC(=O)O", "enthalpy_of_homolysis_kj_per_mol": 377.9}
{"bond": "C-N", "radicals_formed": "NC(=O)C[CH]CC(=O)O + amino radical, [NH2]", "enthalpy_of_homolysis_kj_per_mol": 368.2}
{"bond": "C-C", "radicals_formed": "[CH2]C(N)=O + N[CH]CC(=O)O", "enthalpy_of_homolysis_kj_per_mol": 343.8}
{"bond": "C-C", "radicals_formed": "N[CH]CC(N)=O + [CH2]C(=O)O", "enthalpy_of_homolysis_kj_per_mol": 339.4}